# Computed geometry and vibrations of C#C[C@@H]1C[C@@H](C)CO1, C7H10O (gas phase, Å, at the energy minimum)

Vibrational wavenumbers, cm⁻¹: 44, 96, 178, 233, 248, 299, 410, 454, 530, 603, 644, 666, 762, 830, 882, 922, 944, 954, 969, 1025, 1080, 1137, 1147, 1182, 1204, 1266, 1283, 1314, 1352, 1362, 1377, 1412, 1419, 1490, 1504, 1509, 1532, 2167, 3024, 3033, 3046, 3056, 3086, 3088, 3108, 3114, 3129, 3463
Zero-point energy: 96.6 kcal/mol
Entropy at 298.15 K (vibrations below 60 cm^-1 counted as 60): 370.8 J/(mol K)
Rotational constants (GHz): 3.790, 1.478, 1.314

18
C#C[C@@H]1C[C@@H](C)CO1 C7H10O
H -0.727 -0.103 1.145
H 0.780 1.374 2.502
H 2.128 0.946 1.448
H -3.482 -2.209 -1.133
H 0.766 2.132 -0.243
H 0.662 -1.778 0.066
H 0.265 -0.756 -2.425
H 1.752 -0.522 -0.561
C -2.544 -1.721 -1.225
C -0.095 1.461 -0.179
C 0.211 0.271 0.728
C -1.485 -1.157 -1.346
H 1.373 -0.283 2.465
O -0.353 0.941 -1.489
H -0.961 2.033 0.154
C -0.188 -0.474 -1.476
C 0.722 -0.750 -0.283
C 1.177 0.595 1.851